## Computed proton affinities (gas phase, 298.15 K, from a machine-learned potential, ±0.03 eV)

### CC(=O)OCNC(=O)c1cccc(C)c1

ion formed	atom	proton affinity (eV)
CC(=O)OCNC(=[OH+])c1cccc(C)c1	O	9.632

### CC(=O)OCNC(=O)c1cccc(CN)c1

ion formed	atom	proton affinity (eV)
CC(=O)OCNC(=[OH+])c1cccc(CN)c1	O	9.733
CC(=O)OCNC(=O)c1cccc(C[NH3+])c1	N	9.562

### CC(=O)OCNC(=O)c1cccc(F)c1

ion formed	atom	proton affinity (eV)
CC(=O)OCNC(=[OH+])c1cccc(F)c1	O	9.431

### CC(=O)OCNC(=O)c1cccc(S(C)(=O)=O)c1

ion formed	atom	proton affinity (eV)
CC(=O)OCNC(=[OH+])c1cccc(S(C)(=O)=O)c1	O	9.402
CC(=O)OCNC(=O)c1cccc(S(C)(=O)=[OH+])c1	O	8.926

### CC(=O)OCNC(=O)c1cccc([N+](=O)[O-])c1

ion formed	atom	proton affinity (eV)
CC(=O)OCNC(=[OH+])c1cccc([N+](=O)[O-])c1	O	9.232

### CC(=O)Oc1cccc(C(=O)NCC(=O)O)c1

ion formed	atom	proton affinity (eV)
CC(=O)Oc1cccc(C(=[OH+])NCC(=O)O)c1	O	9.447

### CC(=O)Oc1cccc(C(=O)NCC2CC2)c1

ion formed	atom	proton affinity (eV)
CC(=O)Oc1cccc(C(=[OH+])NCC2CC2)c1	O	9.604
CC(=O)[OH+]c1cccc(C(=O)NCC2CC2)c1	O	7.934

### CC(=O)Oc1cccc(C(=O)NCCN)c1

ion formed	atom	proton affinity (eV)
CC(=O)Oc1cccc(C(=O)NCC[NH3+])c1	N	10.163
CC(=O)Oc1cccc(C(=[OH+])NCCN)c1	O	9.767
CC(=[OH+])Oc1cccc(C(=O)NCCN)c1	O	8.837
CC(=O)[OH+]c1cccc(C(=O)NCCN)c1	O	7.880